Hydration of the carbonyl group with O by substituent, calculated (isolated molecules, 298.15 K, from a machine-learned potential, ±0.6 kcal/mol)

substituent	molecule	product	reaction enthalpy (kcal/mol)
2-thienyl	NCC(C=O)Cc1cccs1	NCC(Cc1cccs1)C(O)O	-9.8
cyclopropyl	NCC(C=O)CC1CC1	NCC(CC1CC1)C(O)O	-9.7
tert-butyl	CC(C)(C)CC(C=O)CN	CC(C)(C)CC(CN)C(O)O	-9.4
H	CC(C=O)CN	CC(CN)C(O)O	-8.1
mercapto	NCC(C=O)CS	NCC(CS)C(O)O	-10.2
silyl	NCC(C=O)C[SiH3]	NCC(C[SiH3])C(O)O	-9.0
carboxymethyl	NCC(C=O)CCC(=O)O	NCC(CCC(=O)O)C(O)O	-9.0
trifluoromethoxy	NCC(C=O)COC(F)(F)F	NCC(COC(F)(F)F)C(O)O	-10.4